# Calculated isomers of C12H25BO3 (isolated molecules, 298.15 K, ±1.1 kJ/mol)

isomer	ΔH relative to the lowest isomer listed (kJ/mol)
CO[C@H](C[C@H]1CCC[C@@H]1C(C)(C)C)B(O)O	0.0
CO[C@H](C[C@@H]1CCC[C@H]1C(C)(C)C)B(O)O	1.8
CO[C@H](C[C@H]1CCC[C@H]1C(C)(C)C)B(O)O	29.2
CO[C@H](C[C@@H]1CCC[C@@H]1C(C)(C)C)B(O)O	33.0